Geometry and vibrations of C#CC[C@H]1C=CCC[C@H]1C1CC1, C12H16 (computed, gas phase, Å, at the energy minimum):

28
C12H16
C 3.3291 1.7091 -0.7113
C 2.6647 0.7137 -0.8598
C 1.8312 -0.4701 -1.0575
C 0.3507 -0.1218 -1.2657
C -0.4244 -1.3561 -1.6468
C -1.6883 -1.5795 -1.2790
C -2.4817 -0.6164 -0.4464
C -1.7866 0.7377 -0.3360
C -0.2910 0.5737 -0.0562
C -0.0615 -0.1705 1.2396
C 1.0896 0.1961 2.1337
C -0.3170 0.5482 2.5341
H 3.9247 2.5775 -0.5784
H 2.1941 -1.0114 -1.9335
H 1.9386 -1.1371 -0.2009
H 0.3098 0.5792 -2.1070
H 0.0862 -2.0894 -2.2623
H -2.1733 -2.4984 -1.5867
H -2.6372 -1.0438 0.5491
H -3.4776 -0.4943 -0.8767
H -2.2496 1.3338 0.4514
H -1.9120 1.2835 -1.2747
H 0.1614 1.5645 0.0472
H -0.3267 -1.2204 1.2241
H 1.7344 0.9978 1.8063
H 1.5856 -0.5956 2.6750
H -0.6044 1.5882 2.4706
H -0.7686 0.0016 3.3478

Harmonic vibrations (cm^-1): 69, 84, 103, 133, 168, 184, 266, 292, 311, 339, 363, 399, 438, 528, 569, 597, 640, 647, 679, 749, 777, 809, 834, 867, 882, 932, 939, 944, 965, 978, 989, 1008, 1034, 1052, 1079, 1093, 1102, 1111, 1146, 1151, 1194, 1204, 1215, 1228, 1251, 1265, 1279, 1312, 1331, 1360, 1364, 1379, 1385, 1431, 1444, 1475, 1477, 1483, 1496, 1518, 1698, 2172, 3002, 3019, 3026, 3037, 3043, 3064, 3083, 3088, 3138, 3138, 3146, 3156, 3165, 3224, 3239, 3463
Zero-point energy: 154.7 kcal/mol
Entropy at 298.15 K (vibrations below 60 cm^-1 counted as 60): 439.2 J/(mol K)
Rotational constants (GHz): 1.256, 0.822, 0.595